Reaction enthalpies from bond strengths, calculated (gas phase, 298.15 K, bond dissociation enthalpies in kcal/mol, from a machine-learned potential, ±0.6 kcal/mol)

CCCNc1cccc(S)c1 + ClCl → Cl + CCCNc1cccc(S)c1Cl: ΔH -30.1 kcal/mol
  broken: H-C in CCCNc1cccc(S)c1 112.8, Cl-Cl in ClCl 57.8
  formed: H-Cl in Cl 103.0, C-Cl in CCCNc1cccc(S)c1Cl 97.7

C[Si](C)(C)C1=CCCC1c1ccc(C#N)cc1 + [H][H] → C[Si](C)(C)C1=CCCC1c1ccccc1 + C#N: ΔH -0.3 kcal/mol
  broken: C-C in C[Si](C)(C)C1=CCCC1c1ccc(C#N)cc1 134.5, H-H in [H][H] 104.1
  formed: C-H in C[Si](C)(C)C1=CCCC1c1ccccc1 112.6, C-H in C#N 126.3

COCC1NC1Cl + OO → OCC1NC1Cl + COO: ΔH -4.1 kcal/mol
  broken: C-O in COCC1NC1Cl 83.2, O-O in OO 50.1
  formed: C-O in OCC1NC1Cl 93.3, O-O in COO 44.1